Calculated vibrations (gas phase, harmonic)

C=C[C@@H](O)N(N)[C@]1(C(=O)O)CO[C@@H](S(=O)(=O)CCC(=O)OC)C1, C12H20N2O8S

Harmonic vibrations (cm^-1): 20, 23, 25, 45, 54, 57, 62, 79, 83, 93, 131, 146, 149, 173, 180, 198, 203, 220, 237, 249, 284, 307, 317, 334, 356, 364, 388, 395, 406, 427, 432, 455, 469, 521, 526, 551, 578, 594, 600, 606, 680, 688, 710, 724, 772, 772, 792, 803, 815, 884, 918, 927, 954, 955, 958, 968, 1007, 1016, 1018, 1025, 1061, 1087, 1097, 1103, 1118, 1140, 1159, 1169, 1178, 1186, 1189, 1195, 1212, 1216, 1228, 1247, 1265, 1288, 1294, 1303, 1306, 1323, 1330, 1336, 1354, 1367, 1369, 1384, 1394, 1406, 1438, 1466, 1469, 1475, 1477, 1483, 1498, 1508, 1530, 1674, 1697, 1795, 1804, 2972, 3067, 3068, 3085, 3090, 3093, 3110, 3118, 3143, 3151, 3152, 3157, 3164, 3179, 3184, 3238, 3404, 3563, 3756, 3770
Zero-point energy: 9.349 eV
Entropy at 298.15 K (vibrations below 60 cm^-1 counted as 60): 696.3 J/(mol K)
Rotational constants (GHz): 0.518, 0.102, 0.093

C=C[C@@H](O)N(N)[C@]1(C(=O)O)CO[C@H](S(=O)(=O)CCC(=O)OC)C1, C12H20N2O8S

Harmonic vibrations (cm^-1): 15, 30, 36, 50, 63, 69, 87, 94, 102, 125, 143, 147, 158, 169, 203, 214, 226, 232, 254, 260, 290, 313, 315, 324, 345, 363, 371, 389, 411, 429, 462, 487, 495, 521, 535, 553, 563, 583, 591, 627, 641, 671, 678, 721, 731, 756, 791, 801, 842, 852, 913, 941, 952, 963, 967, 968, 990, 1014, 1017, 1021, 1034, 1043, 1079, 1091, 1126, 1148, 1165, 1168, 1173, 1181, 1186, 1196, 1204, 1220, 1234, 1254, 1271, 1297, 1306, 1312, 1323, 1326, 1336, 1342, 1346, 1364, 1368, 1395, 1418, 1421, 1426, 1457, 1460, 1461, 1484, 1490, 1498, 1508, 1520, 1656, 1691, 1788, 1806, 3004, 3062, 3069, 3084, 3102, 3112, 3119, 3131, 3148, 3153, 3154, 3167, 3176, 3186, 3192, 3251, 3463, 3581, 3737, 3770
Zero-point energy: 9.367 eV
Entropy at 298.15 K (vibrations below 60 cm^-1 counted as 60): 679.8 J/(mol K)
Rotational constants (GHz): 0.509, 0.139, 0.127

CC(C)(C)[C@@H](c1nc[nH]n1)[C@@H](O)S(N)(=O)=O, C8H16N4O3S

Harmonic vibrations (cm^-1): 58, 61, 81, 100, 108, 154, 159, 203, 225, 243, 267, 279, 297, 306, 318, 346, 349, 377, 400, 410, 456, 460, 490, 509, 517, 544, 570, 594, 679, 688, 756, 787, 811, 839, 871, 910, 946, 954, 958, 969, 997, 1013, 1044, 1059, 1080, 1111, 1120, 1129, 1170, 1183, 1211, 1219, 1265, 1269, 1288, 1304, 1324, 1350, 1391, 1398, 1401, 1404, 1430, 1432, 1487, 1490, 1495, 1497, 1500, 1514, 1517, 1531, 1557, 1597, 3028, 3030, 3032, 3035, 3058, 3096, 3102, 3105, 3122, 3125, 3160, 3276, 3444, 3621, 3675, 3741
Zero-point energy: 7.158 eV
Entropy at 298.15 K (vibrations below 60 cm^-1 counted as 60): 528.5 J/(mol K)
Rotational constants (GHz): 0.617, 0.504, 0.336

CC(C)[C@@H]1CCC[C@@H](Sc2cnc3ccccc3c2)SC1, C18H23NS2

Harmonic vibrations (cm^-1): 4, 17, 34, 42, 67, 90, 112, 132, 183, 194, 215, 219, 226, 248, 258, 288, 324, 344, 358, 373, 399, 415, 419, 425, 430, 463, 484, 515, 521, 530, 578, 608, 648, 653, 676, 701, 708, 763, 763, 779, 798, 820, 878, 881, 890, 901, 910, 924, 931, 962, 964, 972, 976, 979, 982, 1003, 1033, 1034, 1053, 1097, 1107, 1128, 1128, 1144, 1149, 1162, 1193, 1203, 1212, 1214, 1229, 1244, 1255, 1265, 1284, 1288, 1312, 1319, 1349, 1355, 1363, 1377, 1379, 1383, 1393, 1400, 1402, 1406, 1422, 1441, 1473, 1478, 1488, 1493, 1493, 1502, 1509, 1513, 1527, 1529, 1608, 1627, 1664, 2975, 3010, 3024, 3025, 3026, 3030, 3034, 3060, 3066, 3071, 3078, 3086, 3096, 3102, 3112, 3124, 3126, 3154, 3176, 3181, 3189, 3202, 3212
Zero-point energy: 10.152 eV
Entropy at 298.15 K (vibrations below 60 cm^-1 counted as 60): 604.7 J/(mol K)
Rotational constants (GHz): 0.499, 0.139, 0.117

CC(C)[C@@H]1CCC[C@H](Sc2cnc3ccccc3c2)SC1, C18H23NS2

Harmonic vibrations (cm^-1): 14, 22, 44, 52, 83, 112, 126, 166, 173, 186, 217, 229, 240, 261, 274, 282, 291, 298, 324, 339, 385, 412, 418, 426, 431, 485, 500, 511, 519, 530, 582, 608, 647, 653, 676, 699, 758, 763, 765, 779, 798, 806, 878, 878, 881, 891, 921, 926, 935, 955, 959, 974, 975, 979, 979, 1003, 1034, 1046, 1056, 1077, 1107, 1121, 1131, 1144, 1161, 1166, 1190, 1208, 1212, 1220, 1225, 1234, 1255, 1271, 1284, 1293, 1316, 1340, 1342, 1354, 1374, 1380, 1383, 1387, 1398, 1402, 1407, 1409, 1426, 1442, 1468, 1477, 1488, 1493, 1495, 1497, 1505, 1516, 1518, 1529, 1608, 1626, 1665, 3004, 3016, 3025, 3029, 3031, 3041, 3042, 3046, 3066, 3072, 3080, 3091, 3095, 3102, 3106, 3108, 3110, 3166, 3177, 3178, 3189, 3203, 3213
Zero-point energy: 10.160 eV
Entropy at 298.15 K (vibrations below 60 cm^-1 counted as 60): 599.9 J/(mol K)
Rotational constants (GHz): 0.694, 0.120, 0.112

CS(=O)(=O)/C=C/CBr, C4H7BrO2S

Harmonic vibrations (cm^-1): 37, 69, 109, 165, 212, 258, 294, 325, 358, 442, 507, 535, 634, 767, 772, 851, 906, 975, 985, 998, 1081, 1153, 1178, 1234, 1277, 1319, 1354, 1382, 1461, 1462, 1487, 1686, 3060, 3106, 3165, 3172, 3177, 3186, 3188
Zero-point energy: 2.996 eV
Entropy at 298.15 K (vibrations below 60 cm^-1 counted as 60): 411.9 J/(mol K)
Rotational constants (GHz): 3.375, 0.392, 0.382